# Octopus cut from silicon, H18Si13, heated, 1.5 ps at each temperature, calculated

| temperature (K) | bonds left from before heating | pieces | outcome |
| --- | --- | --- | --- |
| 300 | 100% | 1 | holds its shape |
| 700 | 100% | 1 | holds its shape |
| 1100 | 100% | 1 | holds its shape |
| 1600 | 100% | 1 | holds its shape |
| 2200 | 100% | 1 | holds its shape |